Calculated tautomeric equilibria (gas phase, 298.15 K, from a machine-learned potential, ±0.02 eV)

tautomer A: tautomer B; ΔH (A to B) (eV); ΔG (A to B) (eV); B at equilibrium (%)
CCC1C=C(O)N(C(=O)O)CC1: CCC1CCN(C(=O)O)C(=O)C1; -0.836; -0.836; >99
CCC1C=C(O)N(C(=O)OC)CC1: CCC1CCN(C(=O)OC)C(=O)C1; -0.486; -0.520; >99
CCC1C=C(O)N(C(C)C)CC1: CCC1CCN(C(C)C)C(=O)C1; -1.055; -1.059; >99